## Enthalpies of isomers (computed, isolated molecules, 298.15 K, ±1 kJ/mol)

### C10H13N3O3S

isomer: enthalpy above the lowest of these (kJ/mol)
COC(=O)[C@@H]1C[C@@H](Sc2cnnnc2)CCO1: 0
COC(=O)[C@@H]1C[C@H](Sc2cnnnc2)CCO1: 8

### C9H12NOP

Nc1ccc([P@@H]C[C@@H]2CO2)cc1: 0
Nc1ccc([P@@H]C[C@H]2CO2)cc1: 2